Computed conformers (isolated molecules, atoms numbered as in the SMILES, hydrogens last, machine-learned potential, ±0.1 kcal/mol):

C=C(/C=C/CO)CF:

{"conformer": "1", "shape": "C1-C2-C3-C4 -180°; C3-C4-C5-O6 121°; C4-C5-O6-H15 -57°; C1-C2-C7-F8 -1°", "energy_above_the_lowest_kcal_per_mol": 0.00}
{"conformer": "2", "shape": "C1-C2-C3-C4 -179°; C3-C4-C5-O6 126°; C4-C5-O6-H15 171°; C1-C2-C7-F8 0°", "energy_above_the_lowest_kcal_per_mol": 1.07}
{"conformer": "3", "shape": "C1-C2-C3-C4 -179°; C3-C4-C5-O6 118°; C4-C5-O6-H15 66°; C1-C2-C7-F8 118°", "energy_above_the_lowest_kcal_per_mol": 1.54}
{"conformer": "4", "shape": "C1-C2-C3-C4 -35°; C3-C4-C5-O6 119°; C4-C5-O6-H15 -55°; C1-C2-C7-F8 125°", "energy_above_the_lowest_kcal_per_mol": 2.31}
{"conformer": "5", "shape": "C1-C2-C3-C4 -40°; C3-C4-C5-O6 -121°; C4-C5-O6-H15 57°; C1-C2-C7-F8 -5°", "energy_above_the_lowest_kcal_per_mol": 2.66}

C=C(/C=C\CO)CF:

{"conformer": "1", "shape": "C1-C2-C3-C4 174°; C3-C4-C5-O6 102°; C4-C5-O6-H15 -69°; C1-C2-C7-F8 125°", "energy_above_the_lowest_kcal_per_mol": 0.00}
{"conformer": "2", "shape": "C1-C2-C3-C4 -43°; C3-C4-C5-O6 -136°; C4-C5-O6-H15 62°; C1-C2-C7-F8 123°", "energy_above_the_lowest_kcal_per_mol": 0.24}
{"conformer": "3", "shape": "C1-C2-C3-C4 -173°; C3-C4-C5-O6 71°; C4-C5-O6-H15 52°; C1-C2-C7-F8 -113°", "energy_above_the_lowest_kcal_per_mol": 0.79}
{"conformer": "4", "shape": "C1-C2-C3-C4 38°; C3-C4-C5-O6 147°; C4-C5-O6-H15 175°; C1-C2-C7-F8 120°", "energy_above_the_lowest_kcal_per_mol": 1.37}
{"conformer": "5", "shape": "C1-C2-C3-C4 179°; C3-C4-C5-O6 -158°; C4-C5-O6-H15 -173°; C1-C2-C7-F8 121°", "energy_above_the_lowest_kcal_per_mol": 1.54}

C=C(/C=C/CO)N(C)C:

{"conformer": "1", "shape": "C1-C2-C3-C4 158°; C3-C4-C5-O6 120°; C4-C5-O6-H16 -53°; C1-C2-N7-C8 122°", "energy_above_the_lowest_kcal_per_mol": 0.00}
{"conformer": "2", "shape": "C1-C2-C3-C4 -41°; C3-C4-C5-O6 -118°; C4-C5-O6-H16 55°; C1-C2-N7-C8 135°", "energy_above_the_lowest_kcal_per_mol": 0.26}
{"conformer": "3", "shape": "C1-C2-C3-C4 42°; C3-C4-C5-O6 6°; C4-C5-O6-H16 61°; C1-C2-N7-C8 -136°", "energy_above_the_lowest_kcal_per_mol": 0.34}
{"conformer": "4", "shape": "C1-C2-C3-C4 -157°; C3-C4-C5-O6 2°; C4-C5-O6-H16 -178°; C1-C2-N7-C8 -120°", "energy_above_the_lowest_kcal_per_mol": 0.89}
{"conformer": "5", "shape": "C1-C2-C3-C4 -157°; C3-C4-C5-O6 117°; C4-C5-O6-H16 65°; C1-C2-N7-C8 8°", "energy_above_the_lowest_kcal_per_mol": 1.19}

C=C(/C=C\CO)N(C)C:

{"conformer": "1", "shape": "C1-C2-C3-C4 149°; C3-C4-C5-O6 -32°; C4-C5-O6-H16 53°; C1-C2-N7-C8 -6°", "energy_above_the_lowest_kcal_per_mol": 0.00}
{"conformer": "2", "shape": "C1-C2-C3-C4 46°; C3-C4-C5-O6 136°; C4-C5-O6-H16 -62°; C1-C2-N7-C8 -1°", "energy_above_the_lowest_kcal_per_mol": 1.32}
{"conformer": "3", "shape": "C1-C2-C3-C4 56°; C3-C4-C5-O6 -111°; C4-C5-O6-H16 61°; C1-C2-N7-C8 -138°", "energy_above_the_lowest_kcal_per_mol": 2.00}